## Enthalpies of isomers, calculated (gas phase, 298.15 K)

### C14H19F2N2O4P (±1.4 kJ/mol)

isomer: ΔH relative to the lowest isomer listed (kJ/mol)
Cc1c([C@@H](C)C[N+](=O)[O-])cc([P@](C)CC(F)F)c(C)c1[N+](=O)[O-]: 0.0
Cc1c([C@@H](C)C[N+](=O)[O-])cc([P@@](C)CC(F)F)c(C)c1[N+](=O)[O-]: 2.8

### C14H14O2 (±1.1 kJ/mol)

C#CC[C@@H](/C=C\Oc1ccccc1)OC=C: 0.0
C#CC[C@@H](/C=C/Oc1ccccc1)OC=C: 6.0

### C11H9F3O2S (±1.1 kJ/mol)

O=C(/C=C(\O)c1ccc(C(F)(F)F)cc1)CS: 0.0
O=C(/C=C(/O)c1ccc(C(F)(F)F)cc1)CS: 54.3

### C17H21N5O (±1.4 kJ/mol)

O=C(Nc1cccc2cncnc12)[C@@H]1C[C@@H]2NCCCC[C@@H]2N1: 0.0
O=C(Nc1cccc2cncnc12)[C@@H]1C[C@H]2NCCCC[C@@H]2N1: 9.1
O=C(Nc1cccc2cncnc12)[C@@H]1C[C@H]2NCCCC[C@H]2N1: 9.8
O=C(Nc1cccc2cncnc12)[C@@H]1C[C@@H]2NCCCC[C@H]2N1: 10.8

### C11H16F5N3 (±1.2 kJ/mol)

C#C[C@@]1(C(F)(F)F)CC[C@@H](CN)[C@H](C(F)F)[C@@H]1NN: 0.0
C#C[C@@]1(C(F)(F)F)CC[C@H](CN)[C@H](C(F)F)[C@@H]1NN: 7.0
C#C[C@@]1(C(F)(F)F)CC[C@@H](CN)[C@@H](C(F)F)[C@@H]1NN: 11.1

### C5H6N2O2 (±1.7 kJ/mol)

Nc1ccc(C(=O)O)[nH]1: 0.0
NC(=O)c1ccc(O)[nH]1: 15.4

### C12H9NO (±3 kJ/mol)

O=Cc1cc(-c2ccccc2)ccn1: 0.0
O=Cc1cnccc1-c1ccccc1: 19.8
C#Cc1cccc2cc(C(C)=O)[nH]c12: 95.6
N#Cc1cc2ccc(C3CC3)cc2o1: 121.0
C#Cc1coc(Cc2ccccc2)n1: 182.1

### C16H27NO2S (±1.3 kJ/mol)

CCO[C@@]1(C(=O)N[C@]23CCCC[C@@H]2CCC3)CCCS1: 0.0
CCO[C@@]1(C(=O)N[C@@]23CCCC[C@H]2CCC3)CCCS1: 1.1
CCO[C@@]1(C(=O)N[C@]23CCCC[C@H]2CCC3)CCCS1: 3.4
CCO[C@@]1(C(=O)N[C@@]23CCCC[C@@H]2CCC3)CCCS1: 5.8